**Reaction enthalpies from bond strengths (computed, isolated molecules, 298.15 K, bond dissociation enthalpies in kJ/mol, from a machine-learned potential, ±2 kJ/mol)**

c1cc2c(nn1)CC2 + ClCl → ClC1Cc2nnccc21 + Cl: ΔH -116.4 kJ/mol
  broken: C-H in c1cc2c(nn1)CC2 388.4, Cl-Cl in ClCl 242.0
  formed: C-Cl in ClC1Cc2nnccc21 315.7, H-Cl in Cl 431.1